A molecule relaxed and distorted, calculated positions (Å). Atoms in the order of the SMILES, hydrogens last

# NC[C@H](F)c1ccccc1

1.563 eV higher:
atom x y z
N1 -1.323 2.229 -0.511
C2 -0.195 1.818 -1.300
C3 -0.008 0.328 -1.594
F4 -1.167 -0.035 -2.298
C5 0.205 -0.404 -0.325
C6 1.450 -0.285 0.283
C7 1.602 -0.959 1.514
C8 0.645 -1.778 2.137
C9 -0.584 -1.784 1.407
C10 -0.745 -1.084 0.213
H11 -1.141 1.817 0.467
H12 -2.158 1.893 -0.926
H13 -0.336 2.369 -2.380
H14 0.761 2.358 -0.944
H15 0.761 0.195 -2.383
H16 2.205 0.301 -0.120
H17 2.549 -0.838 1.970
H18 0.799 -2.277 2.976
H19 -1.475 -2.396 1.755
H20 -1.818 -1.267 -0.231

Relaxed:
atom x y z
N1 -1.303 2.235 -0.489
C2 -0.190 1.881 -1.350
C3 -0.009 0.388 -1.604
F4 -1.151 -0.069 -2.260
C5 0.197 -0.398 -0.339
C6 1.421 -0.309 0.322
C7 1.623 -0.974 1.525
C8 0.599 -1.738 2.076
C9 -0.619 -1.837 1.416
C10 -0.822 -1.168 0.212
H11 -1.190 1.809 0.422
H12 -2.163 1.873 -0.877
H13 -0.327 2.370 -2.315
H14 0.734 2.266 -0.917
H15 0.829 0.230 -2.287
H16 2.223 0.280 -0.107
H17 2.576 -0.899 2.029
H18 0.754 -2.257 3.012
H19 -1.415 -2.435 1.836
H20 -1.766 -1.248 -0.306